Calculated enthalpies of isomers of C18H32NO4P (isolated molecules, 298.15 K, machine-learned potential, ±1.4 kJ/mol)

isomer                                                       enthalpy above the lowest of these (kJ/mol)
CP(C)[C@@]1(N)C[C@@H](CCO)O[C@@]2(C(=O)C3CCCC3)OCCC[C@@H]21  29.5
CP(C)[C@@]1(N)C[C@H](CCO)O[C@@]2(C(=O)C3CCCC3)OCCC[C@@H]21   17.2
CP(C)[C@@]1(N)C[C@@H](CCO)O[C@]2(C(=O)C3CCCC3)OCCC[C@@H]21   10.2
CP(C)[C@@]1(N)C[C@@H](CCO)O[C@@]2(C(=O)C3CCCC3)OCCC[C@H]21   0.0